Bond strengths of O=CC1CC(=O)N(Br)C1 (computed, gas phase, 298.15 K, from a machine-learned potential, ±0.5 kcal/mol)

bond: radicals formed | bond dissociation enthalpy (kcal/mol)
Br-N: O=CC1C[N]C(=O)C1 + bromine atom, [Br] | 54.4
C-C: formyl radical, [CH]=O + O=C1C[CH]CN1Br | 80.6
C-H: O=C[C]1CC(=O)N(Br)C1 + hydrogen atom, [H] | 88.2
C-H: O=[C]C1CC(=O)N(Br)C1 + hydrogen atom, [H] | 90.2
C-H: O=CC1[CH]N(Br)C(=O)C1 + hydrogen atom, [H] | 93.7
C-H: O=CC1[CH]C(=O)N(Br)C1 + hydrogen atom, [H] | 95.6